# Geometry, calculated (gas phase, Å, at the energy minimum)

## CC(C)[C@@H]1CN(C=O)CCO1, C8H15NO2

Rotational constants (GHz): 1.690, 0.781, 0.572

26
C8H15NO2
C 2.3934 1.0835 -0.5934
C 1.0754 0.7221 -1.2706
C 0.5609 1.8957 -2.0951
C 0.0344 0.2933 -0.2490
C 0.4794 -0.8836 0.6080
N -0.6211 -1.3268 1.4409
C -0.4902 -1.4101 2.7862
O 0.5241 -1.1693 3.4105
C -1.8705 -1.5784 0.7589
C -2.2173 -0.3710 -0.0920
O -1.1494 -0.0561 -0.9626
H 3.1026 1.4549 -1.3318
H 2.8520 0.2332 -0.0919
H 2.2417 1.8714 0.1467
H 1.2383 -0.1305 -1.9368
H 0.3807 2.7588 -1.4508
H -0.3687 1.6471 -2.6001
H 1.2977 2.1866 -2.8431
H -0.1952 1.1400 0.4157
H 0.7997 -1.7012 -0.0457
H 1.2954 -0.6148 1.2726
H -1.4239 -1.7297 3.2737
H -1.7727 -2.4569 0.1153
H -2.6485 -1.7706 1.4974
H -3.0829 -0.5734 -0.7193
H -2.4355 0.4858 0.5564

## C=CCCC(=O)/C=C\S, C7H10OS

Rotational constants (GHz): 3.497, 0.563, 0.526

19
C7H10OS
C 1.3598 0.3563 -3.0783
C 1.2389 0.0482 -1.7879
C 1.2323 1.0586 -0.6825
C -0.0835 1.0700 0.0866
C -0.3135 -0.1696 0.9239
O 0.5744 -0.9999 1.0783
C -1.6375 -0.2825 1.5413
C -2.0544 -1.2783 2.3510
S -1.2055 -2.6792 2.8955
H 1.3538 -0.4079 -3.8418
H 1.4782 1.3823 -3.4028
H 1.1297 -0.9885 -1.4921
H 2.0403 0.8389 0.0171
H 1.4111 2.0508 -1.0982
H -0.9310 1.1924 -0.5924
H -0.1210 1.9210 0.7739
H -2.3421 0.5096 1.3256
H -3.0634 -1.2349 2.7407
H -0.0665 -2.3872 2.2421

## C[C@@H]1CC[C@@H]1Cc1ncc(C(=O)OCC=O)cn1, C13H16N2O3

Rotational constants (GHz): 1.329, 0.157, 0.154

34
C13H16N2O3
C -0.4134 0.3681 -3.5517
C 0.7179 1.1465 -2.9029
C 1.8292 1.5269 -3.9125
C 2.6120 0.2697 -3.4718
C 1.7768 0.2697 -2.1752
C 1.3758 -1.0605 -1.5580
C 0.5217 -0.8691 -0.3419
N -0.7387 -1.3225 -0.3861
C -1.4799 -1.1263 0.7019
C -0.9878 -0.4799 1.8287
C -1.8602 -0.2987 3.0066
O -2.9850 -0.7169 3.0967
O -1.2526 0.4182 3.9764
C -1.9948 0.5144 5.1770
C -1.9494 -0.7727 5.9660
O -1.3517 -1.7525 5.6105
C 0.3339 -0.0492 1.7711
N 1.0910 -0.2381 0.6957
H -0.0290 -0.4253 -4.1951
H -1.0151 1.0310 -4.1738
H -1.0652 -0.0926 -2.8099
H 0.3123 1.9668 -2.3097
H 2.3476 2.4394 -3.6227
H 1.5351 1.5987 -4.9585
H 3.6928 0.3467 -3.3749
H 2.3741 -0.5905 -4.0975
H 2.2781 0.8724 -1.4167
H 2.2811 -1.5939 -1.2597
H 0.8330 -1.6764 -2.2724
H -2.4984 -1.4915 0.6868
H -3.0363 0.7714 4.9803
H -1.5354 1.3095 5.7628
H -2.5091 -0.7455 6.9173
H 0.7900 0.4528 2.6134

## CC(O)(O)CC#N, C4H7NO2

Rotational constants (GHz): 4.963, 1.818, 1.790

14
C4H7NO2
C -0.4692 1.5333 0.3945
C -0.2464 0.1543 -0.1866
O 0.1080 0.2084 -1.5466
O -1.4428 -0.5528 -0.0099
C 0.9291 -0.5493 0.5028
C 1.0203 -1.9424 0.0734
N 1.0206 -3.0469 -0.2677
H -1.2878 2.0156 -0.1367
H -0.7355 1.4654 1.4467
H 0.4300 2.1340 0.2815
H -0.6405 0.5776 -2.0233
H -1.3214 -1.4394 -0.3682
H 0.7807 -0.5255 1.5804
H 1.8550 -0.0321 0.2598

## C=C(C)c1ccnc(CO)n1, C8H10N2O

Rotational constants (GHz): 2.548, 0.680, 0.541

21
C8H10N2O
C -2.3861 0.1417 -1.2810
C -1.4473 0.9798 -0.8269
C -1.5704 2.4681 -0.9728
C -0.2415 0.4455 -0.1552
C 0.7636 1.2878 0.3277
C 1.8533 0.6958 0.9401
N 1.9636 -0.6267 1.0777
C 0.9547 -1.3476 0.5865
C 1.0650 -2.8427 0.7304
O 2.2318 -3.2344 1.4042
N -0.1326 -0.8827 -0.0183
H -2.2752 -0.9250 -1.1626
H -3.2707 0.5219 -1.7715
H -0.7414 2.8812 -1.5492
H -1.5715 2.9635 -0.0010
H -2.4965 2.7197 -1.4830
H 0.7038 2.3600 0.2316
H 2.6652 1.2926 1.3344
H 0.1811 -3.1983 1.2650
H 1.0367 -3.2805 -0.2708
H 2.7142 -2.4198 1.5948